Isomers (computed, gas phase, 298.15 K, ±0.8 kJ/mol)

**C8H16O2**

{"isomer": "C=CC[C@@H](O)[C@@H](O)C(C)C", "enthalpy_above_the_lowest_of_these_kj_per_mol": 0.0}
{"isomer": "C=CC[C@@H](O)[C@H](O)C(C)C", "enthalpy_above_the_lowest_of_these_kj_per_mol": 2.0}

**C4H8N2O2**

{"isomer": "COC(=O)/C=N/CN", "enthalpy_above_the_lowest_of_these_kj_per_mol": 0.0}
{"isomer": "COC(=O)/C=N\\CN", "enthalpy_above_the_lowest_of_these_kj_per_mol": 3.0}

**C5H8N2O3**

{"isomer": "NC(=O)[C@@H]1C(=O)N[C@@H]1CO", "enthalpy_above_the_lowest_of_these_kj_per_mol": 0.0}
{"isomer": "NC(=O)[C@@H]1C(=O)N[C@H]1CO", "enthalpy_above_the_lowest_of_these_kj_per_mol": 11.4}

**C3H3FO3**

{"isomer": "O=C(O)CC(=O)F", "enthalpy_above_the_lowest_of_these_kj_per_mol": 0.0}
{"isomer": "O=C(O)C(=O)CF", "enthalpy_above_the_lowest_of_these_kj_per_mol": 90.0}
{"isomer": "O=C(O)[C@@H]1O[C@H]1F", "enthalpy_above_the_lowest_of_these_kj_per_mol": 154.6}